Conformers (computed, gas phase, atoms numbered as in the SMILES, hydrogens last, ±0.004 eV)

CC(C)N1CCC(C2CC2)CC1

conformer	shape	relative energy (eV)
1	C1-C2-N4-C5 162°; C6-C7-C8-C9 154°; C2 on N4 equatorial; C8 on C7 equatorial	0.000
2	C1-C2-N4-C5 71°; C6-C7-C8-C9 -46°; C2 on N4 equatorial; C8 on C7 equatorial	0.068
3	C1-C2-N4-C5 -157°; C6-C7-C8-C9 84°	0.263
4	C1-C2-N4-C5 62°; C6-C7-C8-C9 27°	0.327
5	C1-C2-N4-C5 180°; C6-C7-C8-C9 27°	0.329

CSc1ccc(C(C)(C)c2ncnnc2[N+](=O)[O-])c(C(C)C)c1

conformer	shape	relative energy (eV)
1	C1-S2-C3-C4 -7°; C5-C6-C7-C8 5°; C6-C7-C10-N11 142°; N14-C15-N16-O17 109°; C6-C19-C20-C21 -115°	0.000
2	C1-S2-C3-C4 179°; C5-C6-C7-C8 -6°; C6-C7-C10-N11 -142°; N14-C15-N16-O17 67°; C6-C19-C20-C21 -121°	0.001
3	C1-S2-C3-C4 -115°; C5-C6-C7-C8 6°; C6-C7-C10-N11 142°; N14-C15-N16-O17 -68°; C6-C19-C20-C21 -114°	0.038
4	C1-S2-C3-C4 0°; C5-C6-C7-C8 -10°; C6-C7-C10-N11 43°; N14-C15-N16-O17 95°; C6-C19-C20-C21 -117°	0.118
5	C1-S2-C3-C4 179°; C5-C6-C7-C8 9°; C6-C7-C10-N11 -45°; N14-C15-N16-O17 87°; C6-C19-C20-C21 116°	0.120

CN(C)[C@H]1CC[C@H](N)C1=O

conformer	shape	relative energy (eV)
1	C1-N2-C4-C5 174°; C6-C7-N8-H23 89°	0.000
2	C1-N2-C4-C5 159°; C6-C7-N8-H23 88°	0.003
3	C1-N2-C4-C5 176°; C6-C7-N8-H23 -57°	0.008
4	C1-N2-C4-C5 -75°; C6-C7-N8-H23 -57°	0.013
5	C1-N2-C4-C5 -63°; C6-C7-N8-H23 86°	0.050

CN(C)[C@H]1CC[C@@H](N)C1=O

conformer	shape	relative energy (eV)
1	C1-N2-C4-C5 159°; C6-C7-N8-H23 -71°	0.000
2	C1-N2-C4-C5 -65°; C6-C7-N8-H23 148°	0.011
3	C1-N2-C4-C5 -66°; C6-C7-N8-H23 57°	0.014
4	C1-N2-C4-C5 -60°; C6-C7-N8-H23 -73°	0.034
5	C1-N2-C4-C5 172°; C6-C7-N8-H23 170°	0.034

COC(=O)/C=C/[C@H](O)NC(C)=O

conformer	shape	relative energy (eV)
1	C1-O2-C3-O4 0°; O2-C3-C5-C6 178°; C5-C6-C7-O8 -2°; C6-C7-O8-H19 174°; C6-C7-N9-C10 -178°; hydrogen bond O8-H···O12 2.19 Å	0.000
2	C1-O2-C3-O4 0°; O2-C3-C5-C6 2°; C5-C6-C7-O8 1°; C6-C7-O8-H19 174°; C6-C7-N9-C10 -177°; hydrogen bond O8-H···O12 2.21 Å	0.038
3	C1-O2-C3-O4 0°; O2-C3-C5-C6 -175°; C5-C6-C7-O8 -126°; C6-C7-O8-H19 177°; C6-C7-N9-C10 179°; hydrogen bond O8-H···O12 2.16 Å	0.066
4	C1-O2-C3-O4 0°; O2-C3-C5-C6 -2°; C5-C6-C7-O8 -118°; C6-C7-O8-H19 -67°; C6-C7-N9-C10 72°; hydrogen bond O8-H···O12 2.04 Å	0.119
5	C1-O2-C3-O4 -1°; O2-C3-C5-C6 -1°; C5-C6-C7-O8 138°; C6-C7-O8-H19 -69°; C6-C7-N9-C10 77°; hydrogen bond O8-H···O12 2.02 Å	0.130

N#CC[C@H](CF)CC=O

conformer	shape	relative energy (eV)
1	C2-C3-C4-C5 66°; C3-C4-C5-F6 58°; C3-C4-C7-C8 -68°; C4-C7-C8-O9 -3°	0.000
2	C2-C3-C4-C5 66°; C3-C4-C5-F6 58°; C3-C4-C7-C8 -165°; C4-C7-C8-O9 3°	0.034
3	C2-C3-C4-C5 -62°; C3-C4-C5-F6 -62°; C3-C4-C7-C8 -166°; C4-C7-C8-O9 3°	0.035
4	C2-C3-C4-C5 -179°; C3-C4-C5-F6 177°; C3-C4-C7-C8 59°; C4-C7-C8-O9 -1°	0.050
5	C2-C3-C4-C5 -60°; C3-C4-C5-F6 178°; C3-C4-C7-C8 -70°; C4-C7-C8-O9 -1°	0.061

17
N#CC[C@H](CF)CC=O conformer 1, 0.000 eV
N -1.392 -2.555 -0.748
C -0.643 -1.712 -1.006
C 0.288 -0.611 -1.255
C 0.572 0.181 0.030
C 1.309 -0.674 1.039
F 2.498 -1.126 0.487
C -0.697 0.731 0.663
C -1.363 1.812 -0.144
O -0.918 2.263 -1.171
H 1.217 -1.022 -1.646
H -0.138 0.046 -2.010
H 1.216 1.015 -0.252
H 1.556 -0.096 1.929
H 0.723 -1.549 1.324
H -0.485 1.163 1.647
H -1.433 -0.060 0.841
H -2.311 2.194 0.271

17
N#CC[C@H](CF)CC=O conformer 2, 0.034 eV
N -2.745 -1.580 0.071
C -1.768 -1.324 0.634
C -0.506 -0.963 1.282
C 0.271 0.075 0.462
C -0.476 1.392 0.420
F -0.684 1.842 1.716
C 0.548 -0.426 -0.949
C 1.596 0.358 -1.691
O 2.217 1.280 -1.220
H -0.723 -0.568 2.272
H 0.087 -1.869 1.404
H 1.223 0.248 0.966
H 0.098 2.147 -0.109
H -1.456 1.269 -0.046
H 0.893 -1.465 -0.930
H -0.363 -0.442 -1.557
H 1.786 0.026 -2.726

17
N#CC[C@H](CF)CC=O conformer 3, 0.035 eV
N 0.217 0.563 3.618
C 0.143 0.861 2.503
C 0.035 1.189 1.082
C -0.190 -0.064 0.225
C 0.980 -1.019 0.351
F 2.131 -0.395 -0.129
C -0.420 0.340 -1.224
C -0.969 -0.764 -2.087
O -1.270 -1.859 -1.679
H 0.950 1.694 0.772
H -0.791 1.887 0.955
H -1.071 -0.596 0.590
H 1.162 -1.286 1.391
H 0.817 -1.917 -0.239
H -1.129 1.172 -1.294
H 0.505 0.700 -1.682
H -1.100 -0.508 -3.152

17
N#CC[C@H](CF)CC=O conformer 4, 0.050 eV
N 0.859 2.817 -1.579
C 0.112 1.998 -1.250
C -0.783 0.928 -0.815
C -0.009 -0.376 -0.568
C -0.990 -1.454 -0.147
F -0.310 -2.654 0.010
C 1.138 -0.217 0.425
C 0.772 0.256 1.803
O -0.348 0.525 2.172
H -1.536 0.775 -1.588
H -1.289 1.247 0.094
H 0.430 -0.690 -1.517
H -1.468 -1.213 0.800
H -1.749 -1.605 -0.916
H 1.661 -1.170 0.541
H 1.885 0.482 0.036
H 1.623 0.352 2.499